Geometry (calculated, isolated molecules, Å, at the energy minimum):

CC(C)c1ccccc1S(C)(=O)=O, C10H14O2S:

Rotational constants (GHz): 0.900, 0.697, 0.474

27
CC(C)c1ccccc1S(C)(=O)=O
C 1.7200 -0.0158 -1.8605
C 0.6404 0.7145 -1.0637
C -0.1461 1.6769 -1.9538
C -0.3095 -0.2505 -0.3821
C -0.9080 -1.2566 -1.1457
C -1.8128 -2.1561 -0.5995
C -2.1507 -2.0784 0.7459
C -1.5760 -1.0925 1.5325
C -0.6717 -0.1894 0.9724
S -0.0384 1.0424 2.0822
C 1.6349 0.5412 2.3582
O -0.7288 0.9014 3.3308
O -0.0228 2.3157 1.4218
H 2.4329 0.7048 -2.2601
H 2.2634 -0.7270 -1.2380
H 1.2996 -0.5628 -2.7037
H 1.1315 1.3214 -0.3087
H -0.8669 2.2404 -1.3645
H -0.6823 1.1319 -2.7319
H 0.5310 2.3814 -2.4365
H -0.6657 -1.3308 -2.1966
H -2.2563 -2.9159 -1.2278
H -2.8567 -2.7725 1.1778
H -1.8253 -0.9950 2.5786
H 2.0573 1.2822 3.0337
H 2.1775 0.5302 1.4172
H 1.6295 -0.4410 2.8219

CCc1ccccc1Br, C8H9Br:

Rotational constants (GHz): 1.590, 0.952, 0.627

18
CCc1ccccc1Br
C -0.9826 2.2637 -0.5109
C 0.4088 1.6326 -0.4836
C 0.3561 0.1870 -0.0785
C 0.5475 -0.1707 1.2589
C 0.4612 -1.4887 1.6861
C 0.1801 -2.4951 0.7696
C -0.0133 -2.1743 -0.5673
C 0.0734 -0.8474 -0.9711
Br -0.2091 -0.4770 -2.8100
H -0.9281 3.3106 -0.8060
H -1.6270 1.7430 -1.2178
H -1.4461 2.2077 0.4734
H 0.8743 1.7252 -1.4640
H 1.0403 2.1674 0.2265
H 0.7705 0.6116 1.9730
H 0.6135 -1.7287 2.7285
H 0.1117 -3.5253 1.0880
H -0.2314 -2.9417 -1.2949

CCc1ccccc1C(=O)OC, C10H12O2:

Rotational constants (GHz): 1.304, 0.797, 0.518

24
CCc1ccccc1C(=O)OC
C 1.9714 -0.0416 -2.0200
C 0.6577 0.7123 -1.8191
C -0.3476 -0.1074 -1.0531
C -1.2240 -0.9118 -1.7856
C -2.1663 -1.7232 -1.1710
C -2.2653 -1.7392 0.2155
C -1.4188 -0.9396 0.9654
C -0.4562 -0.1327 0.3482
C 0.4489 0.6783 1.2080
O 1.5080 1.1501 0.8698
O -0.0419 0.8318 2.4515
C 0.8065 1.5749 3.3305
H 2.4356 -0.2522 -1.0594
H 2.6669 0.5508 -2.6131
H 1.7983 -0.9850 -2.5382
H 0.8556 1.6518 -1.3108
H 0.2224 0.9454 -2.7921
H -1.1588 -0.8923 -2.8658
H -2.8242 -2.3356 -1.7715
H -2.9958 -2.3654 0.7068
H -1.4892 -0.9345 2.0419
H 1.7670 1.0778 3.4406
H 0.2811 1.6101 4.2780
H 0.9685 2.5774 2.9433

CCc1ccccc1C(N)=O, C9H11NO:

Rotational constants (GHz): 1.381, 1.140, 0.674

22
CCc1ccccc1C(N)=O
C 2.3231 0.4160 1.3681
C 1.0923 -0.4877 1.4210
C -0.0604 0.0917 0.6441
C -0.9000 1.0077 1.2813
C -1.9641 1.6088 0.6227
C -2.2221 1.2929 -0.7059
C -1.4130 0.3705 -1.3534
C -0.3349 -0.2274 -0.6941
C 0.5286 -1.1925 -1.4450
N -0.1442 -2.0330 -2.2854
O 1.7420 -1.2149 -1.3515
H 3.1289 0.0015 1.9727
H 2.6726 0.5079 0.3426
H 2.0880 1.4101 1.7490
H 0.7733 -0.6092 2.4579
H 1.3548 -1.4716 1.0393
H -0.7076 1.2491 2.3192
H -2.5891 2.3201 1.1441
H -3.0413 1.7603 -1.2327
H -1.5960 0.1307 -2.3921
H -1.1290 -2.1793 -2.1717
H 0.3981 -2.7517 -2.7301

CCc1ccccc1S, C8H10S:

Rotational constants (GHz): 1.858, 1.314, 0.822

19
CCc1ccccc1S
C -2.1261 1.3372 -0.5320
C -1.7800 -0.1000 -0.1409
C -0.2954 -0.3369 -0.1010
C 0.3540 -0.8864 -1.2062
C 1.7279 -1.0869 -1.2221
C 2.4821 -0.7319 -0.1100
C 1.8597 -0.1839 1.0029
C 0.4784 0.0132 1.0139
S -0.3402 0.6965 2.4255
H -1.7025 2.0469 0.1773
H -3.2052 1.4827 -0.5557
H -1.7269 1.5690 -1.5188
H -2.2200 -0.3331 0.8312
H -2.2241 -0.7897 -0.8591
H -0.2400 -1.1644 -2.0675
H 2.2044 -1.5185 -2.0905
H 3.5525 -0.8811 -0.1043
H 2.4491 0.0905 1.8674
H 0.7523 0.7768 3.1900

CN(C)c1ccccc1C(=O)O, C9H11NO2:

Rotational constants (GHz): 1.090, 1.035, 0.593

23
CN(C)c1ccccc1C(=O)O
C -1.9155 0.1992 1.3376
N -1.2727 -0.3547 0.1461
C -2.0932 -0.1502 -1.0476
C 0.0745 0.1419 -0.0265
C 0.3014 1.5011 -0.2375
C 1.5919 1.9834 -0.4007
C 2.6709 1.1056 -0.3539
C 2.4492 -0.2457 -0.1460
C 1.1557 -0.7463 0.0196
C 1.0383 -2.2364 0.2393
O 2.0131 -2.9429 0.2616
O -0.1889 -2.7196 0.4062
H -2.8700 -0.3025 1.4864
H -1.2837 0.0184 2.2038
H -2.0960 1.2755 1.2498
H -2.2780 0.9103 -1.2480
H -3.0499 -0.6493 -0.9049
H -1.5921 -0.5880 -1.9075
H -0.5370 2.1835 -0.2739
H 1.7546 3.0395 -0.5634
H 3.6782 1.4751 -0.4792
H 3.2659 -0.9512 -0.1057
H -0.8166 -1.9468 0.3442